Conformers (calculated, isolated molecules, atoms numbered as in the SMILES, hydrogens last, from a machine-learned potential, ±0.4 kJ/mol):

Nc1coc(C=O)n1

conformer  shape                               energy above the lowest (kJ/mol)
1          H9-N1-C2-C3 -159°; O4-C5-C6-O7 0°   0.00
2          H9-N1-C2-C3 33°; O4-C5-C6-O7 -179°  6.94

Nc1coc(Cc2ccccc2)n1

conformer  shape                                                  energy above the lowest (kJ/mol)
1          H14-N1-C2-C3 34°; O4-C5-C6-C7 -77°; C5-C6-C7-C8 115°   0.00
2          H14-N1-C2-C3 -32°; O4-C5-C6-C7 75°; C5-C6-C7-C8 -100°  0.23
3          H14-N1-C2-C3 30°; O4-C5-C6-C7 -79°; C5-C6-C7-C8 96°    0.39
4          H14-N1-C2-C3 34°; O4-C5-C6-C7 78°; C5-C6-C7-C8 -81°    1.13
5          H14-N1-C2-C3 -161°; O4-C5-C6-C7 -88°; C5-C6-C7-C8 26°  3.68

Nc1coc(O)n1

conformer  shape                                energy above the lowest (kJ/mol)
1          H8-N1-C2-C3 158°; O4-C5-O6-H11 180°  0.00
2          H8-N1-C2-C3 -31°; O4-C5-O6-H11 -1°   7.79

Nc1coc(S)n1

conformer  shape                                energy above the lowest (kJ/mol)
1          H8-N1-C2-C3 -31°; O4-C5-S6-H11 179°  0.00
2          H8-N1-C2-C3 159°; O4-C5-S6-H11 0°    1.35

Nc1nc(C2CC2)co1

conformer  shape                                energy above the lowest (kJ/mol)
1          H10-N1-C2-N3 -21°; N3-C4-C5-C6 34°   0.00
2          H10-N1-C2-N3 -21°; N3-C4-C5-C6 161°  6.67

Nc1nc(C=O)co1

conformer  shape                               energy above the lowest (kJ/mol)
1          H9-N1-C2-N3 -20°; N3-C4-C5-O6 179°  0.00
2          H9-N1-C2-N3 19°; N3-C4-C5-O6 0°     6.64